Conformers of O=C(COC(F)(F)F)C[C@@H](O)c1ccc(Cl)cc1, computed (isolated molecules, atoms numbered as in the SMILES, hydrogens last, ±0.1 kcal/mol):

conformer,shape,relative energy (kcal/mol)
1,O1-C2-C3-O4 163°; C2-C3-O4-C5 -92°; C3-O4-C5-F6 173°; O1-C2-C9-C10 -4°; C2-C9-C10-O11 61°; hydrogen bond O11-H···O1 2.11 Å,0.00
2,O1-C2-C3-O4 -172°; C2-C3-O4-C5 99°; C3-O4-C5-F6 -175°; O1-C2-C9-C10 -6°; C2-C9-C10-O11 63°; hydrogen bond O11-H···O1 2.12 Å,0.15
3,O1-C2-C3-O4 164°; C2-C3-O4-C5 174°; C3-O4-C5-F6 -180°; O1-C2-C9-C10 67°; C2-C9-C10-O11 -68°; hydrogen bond O11-H···O1 2.06 Å,0.56
4,O1-C2-C3-O4 159°; C2-C3-O4-C5 -83°; C3-O4-C5-F6 56°; O1-C2-C9-C10 64°; C2-C9-C10-O11 -67°; hydrogen bond O11-H···O1 2.03 Å,0.57